# Reaction energies (computed, isolated molecules, 298.15 K, machine-learned potential, ±3 kJ/mol)

| reaction | reaction enthalpy (kJ/mol) | ΔG (kJ/mol) |
| --- | --- | --- |
| CC#CC=CC(=O)OCCF + [H][H] = CC=CC=CC(=O)OCCF | -173.7 | -133.5 |
| CC#CC=CC(=O)OCCF + [H][H] = CC#CCCC(=O)OCCF | -109.2 | -70.3 |
| NCc1cccc2cc(S)[nH]c12 + O[N+](=O)[O-] = NCc1ccc([N+](=O)[O-])c2cc(S)[nH]c12 + O | -131.7 | -125.9 |
| NCc1cccc2cc(S)[nH]c12 + ClCl = NC(Cl)c1cccc2cc(S)[nH]c12 + Cl | -136.5 | -133.4 |